Computed tautomers (gas phase, 298.15 K, from a machine-learned potential, ±0.018 eV):

tautomer A: tautomer B; ΔH (A to B) (eV); ΔG (A to B) (eV)
C=CC=S: C=C=CS; 0.645; 0.614
C=C(O)CC(O)=CSC: CSCC(=O)CC(C)=O; -0.747; -0.791
CSC=C(O)CC(C)=O: CSCC(=O)CC(C)=O; -0.403; -0.426
C=C(O)CC(=O)CSC: CSCC(=O)CC(C)=O; -0.441; -0.489
CSC=C(O)C=C(C)O: CSCC(=O)CC(C)=O; -0.380; -0.426
CSC1=NC=CCC1=S: CSc1ncccc1S; -1.146; -1.141